A distorted molecule, calculated positions (Å) and forces (eV/Å, ±0.009). Atoms in the order of the SMILES, hydrogens last

# N#CC/C=C/C=C\C(=O)O

Energy above the relaxed shape: 0.44 eV

atom x y z Fx Fy Fz
N1 0.78 1.73 -4.28 0.00 0.00 0.00
C2 0.83 1.84 -3.14 0.00 0.00 0.00
C3 0.88 1.98 -1.68 -0.01 0.00 -0.02
C4 -0.25 1.23 -1.02 -0.06 0.03 -0.02
C5 -0.05 0.28 -0.09 0.01 -0.03 0.04
C6 -1.17 -0.41 0.52 0.03 0.10 -0.10
C7 -1.11 -1.37 1.46 0.50 -0.02 0.06
C8 0.13 -1.90 2.05 4.84 1.40 -0.90
O9 1.37 -1.51 1.80 -5.89 -1.95 1.33
O10 -0.15 -2.87 2.94 0.44 0.56 -0.49
H11 0.81 3.04 -1.44 0.00 -0.01 0.00
H12 1.84 1.61 -1.32 0.02 -0.01 0.01
H13 -1.25 1.49 -1.33 0.01 0.00 -0.01
H14 0.95 0.01 0.22 -0.01 -0.03 0.03
H15 -2.15 -0.12 0.17 0.00 -0.01 0.01
H16 -2.03 -1.81 1.82 0.04 -0.03 0.04
H17 0.70 -3.17 3.29 0.10 -0.01 0.02